**Enthalpies of homolysis of CCc1ccc(F)s1, computed (isolated molecules, 298.15 K, from a machine-learned potential, ±1.9 kJ/mol)**

bond: radicals formed | enthalpy of homolysis (kJ/mol)
- C-F: CCc1cc[c]s1 + [F] (fluorine atom) | 518.7
- C-H: CCc1c[c]c(F)s1 + [H] (hydrogen atom) | 491.9
- C-H: CCc1[c]cc(F)s1 + [H] (hydrogen atom) | 482.0
- C-C: [CH2]C (ethyl radical) + Fc1cc[c]s1 | 450.4
- C-H: [CH2]Cc1ccc(F)s1 + [H] (hydrogen atom) | 425.2
- C-H: C[CH]c1ccc(F)s1 + [H] (hydrogen atom) | 351.4
- C-C: [CH3] (methyl radical) + [CH2]c1ccc(F)s1 | 312.3